**Length of the C=O bond by substituent, calculated (isolated molecules)**

substituent: molecule, length of the C=O bond (Å)
trifluoromethyl: CN(C)CC(=O)c1cccc(C(F)(F)F)c1, 1.214
bromo: CN(C)CC(=O)c1cccc(Br)c1, 1.214
carboxy: CN(C)CC(=O)c1cccc(C(=O)O)c1, 1.215
carbamoyl: CN(C)CC(=O)c1cccc(C(N)=O)c1, 1.215
mercapto: CN(C)CC(=O)c1cccc(S)c1, 1.215
vinyl: C=Cc1cccc(C(=O)CN(C)C)c1, 1.215
H: CN(C)CC(=O)c1ccccc1, 1.215
hydroxymethyl: CN(C)CC(=O)c1cccc(CO)c1, 1.215
methylthio: CSc1cccc(C(=O)CN(C)C)c1, 1.216
acetamido: CC(=O)Nc1cccc(C(=O)CN(C)C)c1, 1.216
cyclopropyl: CN(C)CC(=O)c1cccc(C2CC2)c1, 1.216
methoxy: COc1cccc(C(=O)CN(C)C)c1, 1.216